**Computed reaction enthalpies from bond strengths (isolated molecules, 298.15 K, bond dissociation enthalpies in kJ/mol, machine-learned potential, ±2 kJ/mol)**

CCS(=O)(=O)NCCl + O -> CCS(=O)(=O)O + NCCl; broken S-N in CCS(=O)(=O)NCCl 315.3, O-H in O 496.4; formed S-O in CCS(=O)(=O)O 377.0, N-H in NCCl 434.5; ΔH 811.7 - 811.5 = 0.2 kJ/mol

CCS(=O)(=O)NCS(C)(=O)=O + ClCl -> CCS(=O)(=O)NCS(=O)(=O)CCl + Cl; broken C-H in CCS(=O)(=O)NCS(C)(=O)=O 440.2, Cl-Cl in ClCl 242.0; formed C-Cl in CCS(=O)(=O)NCS(=O)(=O)CCl 338.5, H-Cl in Cl 431.1; ΔH 682.2 - 769.6 = -87.4 kJ/mol